Conformers of COc1ccc(CC(=C=O)[Si](C)(C)C)cc1 (computed, isolated molecules, atoms numbered as in the SMILES, hydrogens last, machine-learned potential, ±0.004 eV):

conformer  shape                                                                      ΔE (eV)
1          C1-O2-C3-C4 -1°; C5-C6-C7-C8 116°; C6-C7-C8-C9 123°; C7-C8-Si11-C12 -168°  0.000
2          C1-O2-C3-C4 179°; C5-C6-C7-C8 61°; C6-C7-C8-C9 -123°; C7-C8-Si11-C12 47°   0.000
3          C1-O2-C3-C4 0°; C5-C6-C7-C8 61°; C6-C7-C8-C9 -123°; C7-C8-Si11-C12 47°     0.006